Conformers of C=C[C@@H]1CC[C@H]2[C@@H](CC[C@@H]2C)C1, calculated (isolated molecules, atoms numbered as in the SMILES, hydrogens last, ±0.004 eV):

conformer  shape                                                                         energy above the lowest (eV)
1          C1-C2-C3-C4 -9°; C2 on C3 axial; C10 on C6 equatorial; C8 on C7 equatorial    0.000
2          C1-C2-C3-C4 -119°; C2 on C3 axial; C10 on C6 equatorial; C8 on C7 equatorial  0.003
3          C1-C2-C3-C4 -121°                                                             0.183
4          C1-C2-C3-C4 128°                                                              0.214